Conformers (calculated, gas phase, atoms numbered as in the SMILES, hydrogens last, ±0.1 kcal/mol)

**FC(F)(F)O[C@@H]1C[C@@H](/N=N/c2ccc3cccnc3c2)SC[C@@H]1Br**

conformer  shape                                                                                                                                 ΔE (kcal/mol)
1          F1-C2-O5-C6 63°; C2-O5-C6-C7 -131°; C7-C8-N9-N10 -121°; N9-N10-C11-C12 4°; O5 on C6 equatorial; N9 on C8 axial; Br24 on C23 axial     0.00
2          F1-C2-O5-C6 60°; C2-O5-C6-C7 -115°; C7-C8-N9-N10 -122°; N9-N10-C11-C12 -157°; O5 on C6 equatorial; N9 on C8 axial; Br24 on C23 axial  0.86
3          F1-C2-O5-C6 -179°; C2-O5-C6-C7 -125°; C7-C8-N9-N10 23°; N9-N10-C11-C12 165°; O5 on C6 equatorial; N9 on C8 axial; Br24 on C23 axial   1.78
4          F1-C2-O5-C6 -58°; C2-O5-C6-C7 -130°; C7-C8-N9-N10 108°; N9-N10-C11-C12 -164°; O5 on C6 equatorial; N9 on C8 axial; Br24 on C23 axial  2.48
5          F1-C2-O5-C6 -162°; C2-O5-C6-C7 -70°; C7-C8-N9-N10 116°; N9-N10-C11-C12 2°; O5 on C6 equatorial; N9 on C8 axial; Br24 on C23 axial     2.53

**C=C[C@@H](OC/C=C\[S@@](C)=O)C(=C)C**

conformer  shape                                                                                       ΔE (kcal/mol)
1          C1-C2-C3-O4 121°; C2-C3-O4-C5 -71°; C3-O4-C5-C6 -73°; O4-C5-C6-C7 124°; C6-C7-S8-C9 131°    0.00
2          C1-C2-C3-O4 -2°; C2-C3-O4-C5 -170°; C3-O4-C5-C6 177°; O4-C5-C6-C7 -164°; C6-C7-S8-C9 -120°  1.15
3          C1-C2-C3-O4 127°; C2-C3-O4-C5 -69°; C3-O4-C5-C6 178°; O4-C5-C6-C7 -16°; C6-C7-S8-C9 91°     1.68
4          C1-C2-C3-O4 124°; C2-C3-O4-C5 -70°; C3-O4-C5-C6 170°; O4-C5-C6-C7 -41°; C6-C7-S8-C9 101°    1.73
5          C1-C2-C3-O4 -14°; C2-C3-O4-C5 -80°; C3-O4-C5-C6 173°; O4-C5-C6-C7 -19°; C6-C7-S8-C9 92°     2.03

**C[Si](C)(C)[C@@H](CN)C[N+](=O)[O-]**

conformer  shape                                                                                           ΔE (kcal/mol)
1          C1-Si2-C5-C6 72°; Si2-C5-C6-N7 -175°; C5-C6-N7-H24 158°; Si2-C5-C8-N9 -70°; C5-C8-N9-O10 -88°   0.00
2          C1-Si2-C5-C6 52°; Si2-C5-C6-N7 174°; C5-C6-N7-H24 64°; Si2-C5-C8-N9 156°; C5-C8-N9-O10 -30°     0.49
3          C1-Si2-C5-C6 -84°; Si2-C5-C6-N7 62°; C5-C6-N7-H24 159°; Si2-C5-C8-N9 169°; C5-C8-N9-O10 133°    0.78
4          C1-Si2-C5-C6 -169°; Si2-C5-C6-N7 -173°; C5-C6-N7-H24 -70°; Si2-C5-C8-N9 -70°; C5-C8-N9-O10 86°  0.91
5          C1-Si2-C5-C6 155°; Si2-C5-C6-N7 66°; C5-C6-N7-H24 169°; Si2-C5-C8-N9 61°; C5-C8-N9-O10 70°      1.23